Calculated conformers (isolated molecules, atoms numbered as in the SMILES, hydrogens last, ±0.1 kcal/mol):

O/C=C\C=N/F

conformer: shape, ΔE (kcal/mol)
1: H7-O1-C2-C3 13°; C2-C3-C4-N5 -29°, 0.00
2: H7-O1-C2-C3 -179°; C2-C3-C4-N5 179°, 1.12
3: H7-O1-C2-C3 0°; C2-C3-C4-N5 179°, 2.10
4: H7-O1-C2-C3 -180°; C2-C3-C4-N5 -47°, 6.82

O/C=C\C=N\F

1: H7-O1-C2-C3 0°; C2-C3-C4-N5 0°; hydrogen bond O1-H···N5 1.83 Å, 0.00
2: H7-O1-C2-C3 179°; C2-C3-C4-N5 180°, 5.42
3: H7-O1-C2-C3 0°; C2-C3-C4-N5 -180°, 6.32

O/C=C/C=N/O

1: H7-O1-C2-C3 0°; C2-C3-C4-N5 180°; C4-N5-O6-H11 180°, 0.00
2: H7-O1-C2-C3 -179°; C2-C3-C4-N5 -179°; C4-N5-O6-H11 -179°, 1.13
3: H7-O1-C2-C3 0°; C2-C3-C4-N5 1°; C4-N5-O6-H11 -180°, 3.17
4: H7-O1-C2-C3 -179°; C2-C3-C4-N5 1°; C4-N5-O6-H11 180°, 3.82